# Conformers, calculated (gas phase, atoms numbered as in the SMILES, hydrogens last, machine-learned potential, ±0.4 kJ/mol)

## C=C(C)c1cc(=O)cco1

| conformer | shape | relative energy (kJ/mol) |
| --- | --- | --- |
| 1 | C1-C2-C4-C5 -180° | 0.00 |
| 2 | C1-C2-C4-C5 -35° | 7.79 |

18
C=C(C)c1cc(=O)cco1 conformer 1, 0.00 kJ/mol
C 1.0974 0.2726 -2.2251
C 0.7658 0.7269 -1.0102
C 1.1653 2.0919 -0.5332
C -0.0119 -0.1030 -0.0819
C -0.3920 0.2734 1.1586
C -1.1652 -0.6047 2.0299
O -1.5228 -0.2851 3.1554
C -1.4666 -1.8980 1.4239
C -1.0436 -2.1758 0.1835
O -0.3306 -1.3255 -0.5882
H 1.6712 0.8920 -2.8987
H 0.8079 -0.7105 -2.5614
H 1.7819 2.0313 0.3635
H 0.2915 2.6965 -0.2908
H 1.7331 2.6039 -1.3056
H -0.1246 1.2488 1.5324
H -2.0316 -2.6292 1.9803
H -1.2251 -3.1055 -0.3324

18
C=C(C)c1cc(=O)cco1 conformer 2, 7.79 kJ/mol
C 2.4324 0.4177 0.1979
C 1.1893 0.5213 0.6779
C 0.8717 1.1843 1.9859
C 0.0577 -0.0335 -0.0859
C -0.0546 -0.0619 -1.4298
C -1.2081 -0.6604 -2.0912
O -1.3303 -0.7214 -3.3067
C -2.2069 -1.1731 -1.1560
C -2.0119 -1.0758 0.1657
O -0.9147 -0.5234 0.7330
H 2.6405 -0.1005 -0.7266
H 3.2670 0.8430 0.7364
H 0.1711 2.0073 1.8428
H 1.7790 1.5721 2.4414
H 0.4069 0.4811 2.6749
H 0.7207 0.3753 -2.0394
H -3.1085 -1.6260 -1.5379
H -2.7012 -1.4263 0.9174

## C=Cc1cc(=O)cco1

| conformer | shape | relative energy (kJ/mol) |
| --- | --- | --- |
| 1 | C1-C2-C3-C4 180° | 0.00 |
| 2 | C1-C2-C3-C4 0° | 8.21 |

15
C=Cc1cc(=O)cco1 conformer 1, 0.00 kJ/mol
C 2.0333 -0.5328 1.8692
C 0.7149 -0.6011 1.6684
C 0.0486 -0.1761 0.4454
C -1.2852 -0.2494 0.2481
C -1.9023 0.1902 -0.9978
O -3.1058 0.1373 -1.2083
C -0.9351 0.6992 -1.9677
C 0.3712 0.7282 -1.6726
O 0.8973 0.3082 -0.4987
H 2.4641 -0.8651 2.8012
H 2.6969 -0.1454 1.1111
H 0.0566 -0.9891 2.4335
H -1.9167 -0.6431 1.0302
H -1.2804 1.0521 -2.9268
H 1.1426 1.0871 -2.3352

15
C=Cc1cc(=O)cco1 conformer 2, 8.21 kJ/mol
C -1.0107 -0.9289 -2.4662
C -0.0059 -1.0571 -1.5975
C 0.1207 -0.3127 -0.3443
C -0.7330 0.6061 0.1530
C -0.4852 1.2784 1.4214
O -1.2384 2.1175 1.8957
C 0.7520 0.8491 2.0691
C 1.5345 -0.0735 1.4933
O 1.2624 -0.6675 0.3089
H -1.8296 -0.2433 -2.3026
H -1.0296 -1.5170 -3.3705
H 0.7995 -1.7524 -1.7928
H -1.6286 0.8618 -0.3919
H 1.0319 1.2809 3.0172
H 2.4598 -0.4414 1.9072

## CC(=O)Cc1cc(=O)cco1

| conformer | shape | relative energy (kJ/mol) |
| --- | --- | --- |
| 1 | C1-C2-C4-C5 43°; C2-C4-C5-C6 -117° | 0.00 |
| 2 | C1-C2-C4-C5 -171°; C2-C4-C5-C6 -107° | 0.64 |
| 3 | C1-C2-C4-C5 42°; C2-C4-C5-C6 95° | 2.19 |
| 4 | C1-C2-C4-C5 -98°; C2-C4-C5-C6 -111° | 4.20 |

19
CC(=O)Cc1cc(=O)cco1 conformer 1, 0.00 kJ/mol
C 1.6102 1.4752 -1.0982
C 0.1962 1.6774 -1.5711
O -0.1942 2.7244 -2.0290
C -0.7467 0.4788 -1.4779
C -0.6148 -0.2768 -0.2007
C -0.2174 -1.5540 -0.0642
C -0.1043 -2.1842 1.2491
O 0.2539 -3.3410 1.4098
C -0.4608 -1.2893 2.3486
C -0.8471 -0.0301 2.1040
O -0.9348 0.5084 0.8634
H 2.0278 0.5578 -1.5127
H 2.2142 2.3307 -1.3817
H 1.6171 1.3676 -0.0127
H -1.7624 0.8507 -1.6019
H -0.5181 -0.1932 -2.3060
H 0.0254 -2.1364 -0.9402
H -0.4146 -1.6526 3.3633
H -1.1297 0.6868 2.8583

19
CC(=O)Cc1cc(=O)cco1 conformer 2, 0.64 kJ/mol
C 1.2103 2.8090 -1.4071
C 1.0164 1.5659 -0.5819
O 1.6904 1.3126 0.3866
C -0.0957 0.6323 -1.0510
C -0.3780 -0.4560 -0.0784
C -0.0536 -1.7507 -0.2314
C -0.3490 -2.7379 0.8027
O -0.0705 -3.9239 0.7001
C -1.0098 -2.1621 1.9715
C -1.2913 -0.8532 2.0193
O -1.0057 0.0211 1.0262
H 0.3470 3.4628 -1.2768
H 1.2712 2.5619 -2.4667
H 2.1094 3.3261 -1.0891
H -0.9962 1.2232 -1.2319
H 0.2025 0.2030 -2.0082
H 0.4454 -2.0763 -1.1316
H -1.2684 -2.8006 2.8017
H -1.7745 -0.3571 2.8458

19
CC(=O)Cc1cc(=O)cco1 conformer 3, 2.19 kJ/mol
C -0.3113 2.3221 0.7838
C 0.9325 2.1161 -0.0364
O 1.4553 3.0101 -0.6584
C 1.5551 0.7196 -0.0508
C 0.5651 -0.3910 -0.1588
C 0.1936 -0.9949 -1.3018
C -0.8109 -2.0549 -1.3158
O -1.1699 -2.6288 -2.3328
C -1.3461 -2.3574 0.0110
C -0.9054 -1.6975 1.0897
O 0.0389 -0.7253 1.0509
H -1.1357 1.7590 0.3438
H -0.1683 1.9418 1.7944
H -0.5603 3.3777 0.8038
H 2.2538 0.6845 -0.8818
H 2.1146 0.6022 0.8801
H 0.6437 -0.6935 -2.2358
H -2.0992 -3.1227 0.1160
H -1.2454 -1.8672 2.0989

19
CC(=O)Cc1cc(=O)cco1 conformer 4, 4.20 kJ/mol
C -1.3003 0.5778 -2.5499
C -0.1873 -0.3176 -2.0848
O 0.8877 -0.3724 -2.6317
C -0.4655 -1.1824 -0.8514
C 0.0838 -0.5336 0.3752
C 1.1231 -0.9768 1.1020
C 1.5917 -0.2544 2.2820
O 2.5196 -0.6350 2.9792
C 0.8370 0.9700 2.5461
C -0.1822 1.3260 1.7543
O -0.5910 0.6110 0.6768
H -2.1276 -0.0385 -2.9052
H -0.9536 1.2239 -3.3496
H -1.6737 1.1673 -1.7126
H -1.5381 -1.3349 -0.7269
H 0.0278 -2.1400 -0.9927
H 1.6290 -1.8853 0.8141
H 1.1062 1.5858 3.3899
H -0.7866 2.2093 1.8851

## CC(=O)c1cc(=O)cco1

| conformer | shape | relative energy (kJ/mol) |
| --- | --- | --- |
| 1 | C1-C2-C4-C5 179° | 0.00 |
| 2 | C1-C2-C4-C5 0° | 3.54 |

16
CC(=O)c1cc(=O)cco1 conformer 1, 0.00 kJ/mol
C -2.6394 0.2737 -0.3464
C -1.5777 0.5164 0.6866
O -1.8077 0.9853 1.7775
C -0.1658 0.1539 0.3291
C 0.8753 0.3336 1.1606
C 2.2327 -0.0336 0.7580
O 3.2090 0.1144 1.4757
C 2.2978 -0.5951 -0.5903
C 1.1900 -0.7300 -1.3327
O -0.0486 -0.3714 -0.9187
H -2.6648 -0.7809 -0.6180
H -2.4125 0.8305 -1.2548
H -3.5975 0.5831 0.0566
H 0.6935 0.7581 2.1361
H 3.2524 -0.9027 -0.9877
H 1.1632 -1.1353 -2.3316

16
CC(=O)c1cc(=O)cco1 conformer 2, 3.54 kJ/mol
C -1.6657 -2.0740 0.0242
C -0.1943 -1.7930 -0.1121
O 0.6269 -2.6664 -0.2654
C 0.2449 -0.3596 -0.0524
C -0.5775 0.6938 0.1192
C -0.0614 2.0637 0.1647
O -0.7810 3.0388 0.3185
C 1.3864 2.1312 0.0075
C 2.1058 1.0103 -0.1569
O 1.5829 -0.2341 -0.1919
H -2.2261 -1.5734 -0.7646
H -2.0387 -1.7092 0.9805
H -1.8167 -3.1459 -0.0429
H -1.6406 0.5454 0.2260
H 1.8785 3.0909 0.0245
H 3.1768 0.9817 -0.2789

## O=c1ccoc(C2CCC2)c1

| conformer | shape | relative energy (kJ/mol) |
| --- | --- | --- |
| 1 | O5-C6-C7-C8 53° | 0.00 |
| 2 | O5-C6-C7-C8 -64° | 1.36 |
| 3 | O5-C6-C7-C8 127° | 6.00 |
| 4 | O5-C6-C7-C8 -130° | 12.80 |

## O=c1ccoc(CCO)c1

| conformer | shape | relative energy (kJ/mol) |
| --- | --- | --- |
| 1 | O5-C6-C7-C8 -75°; C6-C7-C8-O9 -66°; C7-C8-O9-H17 60° | 0.00 |
| 2 | O5-C6-C7-C8 -62°; C6-C7-C8-O9 -63°; C7-C8-O9-H17 175° | 2.81 |
| 3 | O5-C6-C7-C8 -66°; C6-C7-C8-O9 180°; C7-C8-O9-H17 -179° | 3.46 |
| 4 | O5-C6-C7-C8 -165°; C6-C7-C8-O9 68°; C7-C8-O9-H17 -64° | 3.66 |
| 5 | O5-C6-C7-C8 -169°; C6-C7-C8-O9 -71°; C7-C8-O9-H17 -178° | 5.41 |

18
O=c1ccoc(CCO)c1 conformer 1, 0.00 kJ/mol
O 0.6887 -3.0969 -1.4232
C 0.1153 -2.2095 -0.8092
C -1.3335 -2.1691 -0.6183
C -1.9022 -1.1663 0.0640
O -1.2143 -0.1384 0.6167
C 0.1402 -0.1228 0.4790
C 0.7367 1.0951 1.0964
C 0.5017 2.3283 0.2256
O 1.1892 2.2512 -1.0066
C 0.8073 -1.0799 -0.1931
H -1.9442 -2.9574 -1.0300
H -2.9602 -1.0682 0.2485
H 0.2850 1.2535 2.0768
H 1.8071 0.9453 1.2215
H -0.5709 2.4742 0.0722
H 0.8932 3.2072 0.7319
H 0.8782 1.4761 -1.4812
H 1.8827 -1.0226 -0.2710

18
O=c1ccoc(CCO)c1 conformer 2, 2.81 kJ/mol
O 3.1510 1.7658 0.1867
C 2.1517 1.1310 0.4939
C 2.0830 0.2626 1.6679
C 0.9583 -0.4061 1.9538
O -0.1721 -0.3401 1.2118
C -0.1675 0.4515 0.1039
C -1.4834 0.4130 -0.5970
C -1.8317 -0.9731 -1.1073
O -0.8505 -1.3268 -2.0675
C 0.9097 1.1628 -0.2704
H 2.9478 0.1657 2.3055
H 0.8299 -1.0616 2.8004
H -1.4530 1.1088 -1.4332
H -2.2635 0.7394 0.0934
H -1.8423 -1.6828 -0.2770
H -2.8280 -0.9483 -1.5554
H -1.0035 -2.2302 -2.3471
H 0.8641 1.7683 -1.1625

18
O=c1ccoc(CCO)c1 conformer 3, 3.46 kJ/mol
O 1.5930 3.1308 1.2106
C 1.3547 2.1307 0.5491
C 1.8218 1.9435 -0.8232
C 1.5255 0.8232 -1.4949
O 0.7946 -0.1966 -0.9855
C 0.3292 -0.0802 0.2892
C -0.4745 -1.2688 0.6903
C -1.7618 -1.3774 -0.1091
O -2.4324 -2.5370 0.3553
C 0.5727 1.0038 1.0477
H 2.4097 2.7166 -1.2928
H 1.8341 0.6112 -2.5063
H 0.1106 -2.1763 0.5369
H -0.7151 -1.1953 1.7488
H -1.5325 -1.4552 -1.1741
H -2.3686 -0.4816 0.0501
H -3.2429 -2.6411 -0.1448
H 0.1818 1.0496 2.0528

18
O=c1ccoc(CCO)c1 conformer 4, 3.66 kJ/mol
O -1.6922 -2.8116 -0.0380
C -1.5289 -1.6063 -0.1584
C -2.5382 -0.7065 -0.7109
C -2.2861 0.6040 -0.8252
O -1.1211 1.1877 -0.4561
C -0.1447 0.4061 0.0770
C 1.0501 1.2289 0.4395
C 2.3057 0.4213 0.7129
O 2.8078 -0.2151 -0.4466
C -0.3005 -0.9216 0.2369
H -3.4884 -1.1056 -1.0292
H -2.9746 1.3325 -1.2229
H 1.2422 1.9217 -0.3809
H 0.7989 1.8318 1.3158
H 3.0921 1.0961 1.0422
H 2.1353 -0.2987 1.5184
H 2.1568 -0.8498 -0.7543
H 0.4858 -1.5149 0.6796